# Proton affinities (calculated, gas phase, 298.15 K, machine-learned potential, ±0.5 kcal/mol)

## CC1CC(F)CC(S)S1

ion formed,atom,proton affinity (kcal/mol)
CC1CC(F)CC(S)[SH+]1,S,200.0
CC1CC(F)CC([SH2+])S1,S,190.0

## CC1CC1(N)C=NO

ion formed,atom,proton affinity (kcal/mol)
CC1CC1([NH3+])C=NO,N,219.5
CC1CC1(N)C=[NH+]O,N,219.2

## CC1CC1OCP(C)C

ion formed,atom,proton affinity (kcal/mol)
CC1CC1OC[PH+](C)C,P,228.4
CC1CC1[OH+]CP(C)C,O,199.8